## Enthalpies of homolysis, computed (isolated molecules, 298.15 K, machine-learned potential, ±0.6 kcal/mol)

### CC(C)CCC(CC(N)=O)S(C)(=O)=O

| bond | radicals formed | enthalpy of homolysis (kcal/mol) |
| --- | --- | --- |
| C-S | CC(C)CCC(CC(N)=O)[S](=O)=O + [CH3] | 70.7 |
| C-S | CC(C)CC[CH]CC(N)=O + C[S](=O)=O | 72.7 |
| C-C | [CH2]C(CCC(C)C)S(C)(=O)=O + N[C]=O | 87.4 |
| C-C | C[CH]C + [CH2]CC(CC(N)=O)S(C)(=O)=O | 87.8 |
| C-C | CC(C)CC[CH]S(C)(=O)=O + [CH2]C(N)=O | 88.0 |
| C-C | [CH3] + C[CH]CCC(CC(N)=O)S(C)(=O)=O | 88.3 |
| C-C | [CH2]C(C)C + [CH2]C(CC(N)=O)S(C)(=O)=O | 88.5 |
| C-C | [CH2]CC(C)C + CS(=O)(=O)[CH]CC(N)=O | 88.6 |
| C-H | CC(C)CCC([CH]C(N)=O)S(C)(=O)=O + [H] | 93.1 |
| C-H | CC(C)CC[C](CC(N)=O)S(C)(=O)=O + [H] | 93.5 |
| C-H | C[C](C)CCC(CC(N)=O)S(C)(=O)=O + [H] | 97.5 |
| C-H | CC(C)C[CH]C(CC(N)=O)S(C)(=O)=O + [H] | 97.6 |
| C-H | CC(C)[CH]CC(CC(N)=O)S(C)(=O)=O + [H] | 98.7 |
| C-N | CC(C)CCC(C[C]=O)S(C)(=O)=O + [NH2] | 100.8 |
| C-H | [CH2]C(C)CCC(CC(N)=O)S(C)(=O)=O + [H] | 101.8 |
| C-H | [CH2]S(=O)(=O)C(CCC(C)C)CC(N)=O + [H] | 104.4 |
| N-H | CC(C)CCC(CC([NH])=O)S(C)(=O)=O + [H] | 113.6 |

### CC(C)CCC(Cc1ccccc1)CC(F)(F)F

| bond | radicals formed | enthalpy of homolysis (kcal/mol) |
| --- | --- | --- |
| C-C | CC(C)CC[CH]CC(F)(F)F + [CH2]c1ccccc1 | 75.5 |
| C-C | C[CH]C + [CH2]CC(Cc1ccccc1)CC(F)(F)F | 86.8 |
| C-C | [CH2]CC(C)C + FC(F)(F)C[CH]Cc1ccccc1 | 86.9 |
| C-H | CC(C)CCC([CH]c1ccccc1)CC(F)(F)F + [H] | 87.4 |
| C-C | [CH3] + C[CH]CCC(Cc1ccccc1)CC(F)(F)F | 88.2 |
| C-C | [CH2]C(C)C + [CH2]C(Cc1ccccc1)CC(F)(F)F | 88.9 |
| C-C | CC(C)CC[CH]Cc1ccccc1 + [CH2]C(F)(F)F | 90.6 |
| C-H | CC(C)CC[C](Cc1ccccc1)CC(F)(F)F + [H] | 95.9 |
| C-H | CC(C)C[CH]C(Cc1ccccc1)CC(F)(F)F + [H] | 97.2 |
| C-H | C[C](C)CCC(Cc1ccccc1)CC(F)(F)F + [H] | 97.4 |
| C-H | CC(C)[CH]CC(Cc1ccccc1)CC(F)(F)F + [H] | 98.1 |
| C-C | [CH2]C(CCC(C)C)Cc1ccccc1 + F[C](F)F | 100.3 |
| C-H | CC(C)CCC([CH]C(F)(F)F)Cc1ccccc1 + [H] | 100.5 |
| C-H | [CH2]C(C)CCC(Cc1ccccc1)CC(F)(F)F + [H] | 101.8 |
| C-C | [CH2]C(CCC(C)C)CC(F)(F)F + [c]1ccccc1 | 103.1 |
| C-H | CC(C)CCC(Cc1[c]cccc1)CC(F)(F)F + [H] | 111.8 |
| C-H | CC(C)CCC(Cc1c[c]ccc1)CC(F)(F)F + [H] | 112.6 |
| C-H | CC(C)CCC(Cc1cc[c]cc1)CC(F)(F)F + [H] | 112.6 |
| C-F | CC(C)CCC(C[C](F)F)Cc1ccccc1 + [F] | 127.2 |

### CC(C)CCC(F)Cc1ccccc1

| bond | radicals formed | enthalpy of homolysis (kcal/mol) |
| --- | --- | --- |
| C-C | CC(C)CC[CH]F + [CH2]c1ccccc1 | 80.3 |
| C-C | C[CH]C + [CH2]CC(F)Cc1ccccc1 | 87.5 |
| C-C | [CH3] + C[CH]CCC(F)Cc1ccccc1 | 88.2 |
| C-H | CC(C)CCC(F)[CH]c1ccccc1 + [H] | 90.0 |
| C-C | [CH2]C(C)C + [CH2]C(F)Cc1ccccc1 | 90.6 |
| C-C | [CH2]CC(C)C + F[CH]Cc1ccccc1 | 92.3 |
| C-H | C[C](C)CCC(F)Cc1ccccc1 + [H] | 96.4 |
| C-H | CC(C)CC[C](F)Cc1ccccc1 + [H] | 97.8 |
| C-H | CC(C)C[CH]C(F)Cc1ccccc1 + [H] | 98.7 |
| C-H | CC(C)[CH]CC(F)Cc1ccccc1 + [H] | 99.5 |
| C-H | [CH2]C(C)CCC(F)Cc1ccccc1 + [H] | 101.6 |
| C-C | [CH2]C(F)CCC(C)C + [c]1ccccc1 | 104.6 |
| C-H | CC(C)CCC(F)Cc1[c]cccc1 + [H] | 112.5 |
| C-H | CC(C)CCC(F)Cc1c[c]ccc1 + [H] | 112.6 |
| C-H | CC(C)CCC(F)Cc1cc[c]cc1 + [H] | 112.9 |
| C-F | CC(C)CC[CH]Cc1ccccc1 + [F] | 115.4 |